# Calculated geometry and vibrations (gas phase, Å, at the energy minimum)

## CS/C=C/C=C\C=C/CCl, C8H11ClS

21
CS/C=C/C=C\C=C/CCl C8H11ClS
H -2.618 -1.168 0.661
H -0.863 0.893 -0.775
H -5.103 -0.890 0.676
H 3.986 -1.023 0.073
C 3.199 0.786 -0.798
C -1.082 0.017 -0.178
C 4.316 -0.068 -0.316
C 1.329 -0.555 0.155
H 5.054 -0.235 -1.094
H 2.015 -1.249 0.621
H -5.914 0.598 0.169
H -4.762 0.647 1.516
C -2.368 -0.303 0.056
H 3.488 1.673 -1.346
C 0.008 -0.780 0.337
H 1.195 1.261 -1.020
H -0.279 -1.641 0.931
Cl 5.203 0.748 1.022
C -4.988 0.185 0.559
C 1.891 0.550 -0.594
S -3.707 0.553 -0.653

Vibrational wavenumbers, cm⁻¹: 22, 29, 36, 71, 135, 137, 163, 204, 218, 233, 337, 380, 394, 510, 526, 667, 696, 740, 776, 813, 838, 866, 936, 944, 968, 977, 989, 1000, 1006, 1077, 1153, 1202, 1240, 1266, 1279, 1295, 1324, 1360, 1399, 1475, 1478, 1491, 1502, 1593, 1650, 1680, 3051, 3103, 3142, 3145, 3152, 3154, 3164, 3171, 3180, 3186, 3194
Zero-point energy: 441 kJ/mol
Entropy at 298.15 K (vibrations below 60 cm^-1 counted as 60): 469.2 J/(mol K)
Rotational constants (GHz): 4.118, 0.216, 0.213

## CC(=O)N[C@H]1CC[C@H]1[S@](C)=O, C7H13NO2S

24
CC(=O)N[C@H]1CC[C@H]1[S@](C)=O C7H13NO2S
H -1.223 0.798 1.465
H 1.881 -2.145 2.737
C -2.101 1.102 0.903
H -3.006 0.704 1.356
H 0.304 -1.419 -2.060
H 0.564 1.442 -3.125
S -2.038 0.441 -0.768
C 1.061 -1.429 2.709
C -0.405 1.064 -1.200
H -2.165 2.187 0.841
H -0.401 2.126 -0.953
H 1.040 -0.904 3.660
C 0.852 -0.480 -2.073
H -0.103 -1.320 0.425
C 0.794 0.198 -0.690
O 2.139 0.476 1.745
H 0.130 -1.972 2.561
C 1.336 -0.432 1.610
H -0.839 0.372 -3.296
C -0.019 0.662 -2.642
H 1.839 -0.627 -2.501
H 1.651 0.842 -0.507
N 0.642 -0.640 0.459
O -1.932 -1.045 -0.655

Vibrational wavenumbers, cm⁻¹: 26, 60, 83, 90, 121, 168, 183, 208, 227, 268, 343, 360, 383, 427, 546, 587, 594, 648, 687, 699, 717, 797, 903, 940, 948, 953, 963, 978, 1005, 1026, 1056, 1062, 1085, 1107, 1180, 1204, 1240, 1247, 1269, 1276, 1298, 1310, 1331, 1366, 1408, 1458, 1473, 1480, 1481, 1496, 1500, 1557, 1742, 3052, 3055, 3073, 3081, 3084, 3112, 3129, 3134, 3150, 3152, 3156, 3171, 3584
Zero-point energy: 523 kJ/mol
Entropy at 298.15 K (vibrations below 60 cm^-1 counted as 60): 463.0 J/(mol K)
Rotational constants (GHz): 1.359, 0.742, 0.597

## CC(=O)N[C@H]1CC[C@H]1[S@@](C)=O, C7H13NO2S

24
CC(=O)N[C@H]1CC[C@H]1[S@@](C)=O C7H13NO2S
C -1.846 2.694 0.415
C 1.872 0.456 0.595
H -2.441 3.196 -0.343
H -2.467 2.446 1.274
H 0.436 -0.705 -1.466
C -0.249 0.614 1.058
O -0.285 1.579 -1.402
H 0.522 -3.694 -2.287
H -0.479 -2.309 -2.747
H -1.205 -3.722 -1.944
H 0.778 -1.289 1.394
C 0.700 -0.542 0.608
H -1.004 3.318 0.704
C 1.000 1.470 1.370
H -0.942 0.389 1.869
H 1.002 2.484 0.979
H 2.069 0.811 -0.414
C -0.330 -3.082 -1.995
O -0.237 -3.160 0.395
H 2.795 0.124 1.063
H 1.204 1.493 2.438
C -0.066 -2.513 -0.624
N 0.415 -1.237 -0.611
S -1.243 1.179 -0.331

Vibrational wavenumbers, cm⁻¹: 22, 55, 71, 85, 105, 159, 200, 206, 227, 247, 336, 348, 415, 462, 510, 552, 602, 649, 663, 704, 719, 794, 897, 945, 947, 958, 969, 979, 999, 1022, 1050, 1061, 1091, 1110, 1175, 1209, 1241, 1251, 1266, 1278, 1296, 1307, 1335, 1367, 1408, 1454, 1471, 1474, 1479, 1493, 1498, 1555, 1748, 3048, 3056, 3076, 3080, 3084, 3122, 3132, 3134, 3150, 3154, 3160, 3161, 3605
Zero-point energy: 523 kJ/mol
Entropy at 298.15 K (vibrations below 60 cm^-1 counted as 60): 466.7 J/(mol K)
Rotational constants (GHz): 1.564, 0.646, 0.555